**Bond lengths and angles, calculated (gas phase, atoms numbered as in the SMILES, hydrogens last)**

C#Cc1cn(CCCS(=O)(=O)c2cncc(/C=N\O)c2)nn1

bond: length (Å)
C1#C2: 1.207
C2-C3: 1.420
C3:C4: 1.377
C4:N5: 1.347
N5-C6: 1.455
C6-C7: 1.523
C7-C8: 1.522
C8-S9: 1.778
S9=O10: 1.434
S9=O11: 1.432
S9-C12: 1.763
C12:C13: 1.389
C13:N14: 1.336
N14:C15: 1.330
C15:C16: 1.403
C16-C17: 1.464
C17=N18: 1.281
N18-O19: 1.393
C16:C20: 1.394
N5:N21: 1.343
N21:N22: 1.300
N22:C3: 1.367
C20:C12: 1.389

angle: value (degrees)
C1-C2-C3: 179.1
C2-C3-C4: 128.7
C2-C3-N22: 123.0
C4-C3-N22: 108.3
C3-C4-N5: 104.4
C4-N5-C6: 129.4
C4-N5-N21: 110.8
C6-N5-N21: 119.7
N5-C6-C7: 110.6
C6-C7-C8: 111.9
C7-C8-S9: 112.9
C8-S9-O10: 108.3
C8-S9-O11: 107.1
C8-S9-C12: 101.9

C#Cc1cnc(C(F)(F)F)cc1N(C)[C@@]1(NC)CCCOC1

bond: length (Å)
C1#C2: 1.208
C2-C3: 1.427
C3:C4: 1.401
C4:N5: 1.328
N5:C6: 1.332
C6-C7: 1.510
C7-F8: 1.334
C7-F9: 1.341
C7-F10: 1.333
C6:C11: 1.381
C11:C12: 1.404
C12-N13: 1.391
N13-C14: 1.454
N13-C15: 1.495
C15-N16: 1.440
N16-C17: 1.451
C15-C18: 1.541
C18-C19: 1.527
C19-C20: 1.518
C20-O21: 1.418
O21-C22: 1.414
C12:C3: 1.411
C22-C15: 1.532

angle: value (degrees)
C1-C2-C3: 173.2
C2-C3-C4: 116.9
C2-C3-C12: 124.4
C4-C3-C12: 118.5
C3-C4-N5: 125.1
C4-N5-C6: 115.7
N5-C6-C7: 114.4
N5-C6-C11: 124.8
C7-C6-C11: 120.8
C6-C7-F8: 111.5
C6-C7-F9: 111.6
C6-C7-F10: 111.6
F8-C7-F9: 107.2
F8-C7-F10: 107.5

C#Cc1cnc([C@@H](N)S/C=N/O)nn1

bond: length (Å)
C1#C2: 1.205
C2-C3: 1.428
C3:C4: 1.402
C4:N5: 1.318
N5:C6: 1.340
C6-C7: 1.501
C7-N8: 1.427
C7-S9: 1.861
S9-C10: 1.736
C10=N11: 1.276
N11-O12: 1.409
C6:N13: 1.331
N13:N14: 1.327
N14:C3: 1.336

angle: value (degrees)
C1-C2-C3: 177.8
C2-C3-C4: 121.0
C2-C3-N14: 118.0
C4-C3-N14: 121.0
C3-C4-N5: 120.7
C4-N5-C6: 115.0
N5-C6-C7: 117.1
N5-C6-N13: 126.3
C7-C6-N13: 116.6
C6-C7-N8: 110.8
C6-C7-S9: 104.5
N8-C7-S9: 116.3
C7-S9-C10: 99.4
S9-C10-N11: 122.9

C#Cc1cnc([C@@H](N)S/C=N\O)nn1

bond: length (Å)
C1#C2: 1.205
C2-C3: 1.428
C3:C4: 1.402
C4:N5: 1.319
N5:C6: 1.341
C6-C7: 1.501
C7-N8: 1.430
C7-S9: 1.859
S9-C10: 1.747
C10=N11: 1.276
N11-O12: 1.402
C6:N13: 1.331
N13:N14: 1.325
N14:C3: 1.337

angle: value (degrees)
C1-C2-C3: 177.7
C2-C3-C4: 121.1
C2-C3-N14: 118.0
C4-C3-N14: 120.9
C3-C4-N5: 120.9
C4-N5-C6: 114.8
N5-C6-C7: 117.2
N5-C6-N13: 126.1
C7-C6-N13: 116.6
C6-C7-N8: 110.9
C6-C7-S9: 108.2
N8-C7-S9: 111.4
C7-S9-C10: 99.5
S9-C10-N11: 124.7

C#Cc1cnc([C@@](O)(Br)NN)c(F)c1Cl

bond: length (Å)
C1#C2: 1.206
C2-C3: 1.423
C3:C4: 1.397
C4:N5: 1.327
N5:C6: 1.331
C6-C7: 1.508
C7-O8: 1.345
C7-Br9: 2.148
C7-N10: 1.391
N10-N11: 1.415
C6:C12: 1.388
C12-F13: 1.331
C12:C14: 1.385
C14-Cl15: 1.704
C14:C3: 1.400

angle: value (degrees)
C1-C2-C3: 179.2
C2-C3-C4: 120.7
C2-C3-C14: 121.9
C4-C3-C14: 117.4
C3-C4-N5: 123.4
C4-N5-C6: 119.3
N5-C6-C7: 114.1
N5-C6-C12: 121.3
C7-C6-C12: 124.5
C6-C7-O8: 112.7
C6-C7-Br9: 100.6
C6-C7-N10: 115.8
O8-C7-Br9: 106.4
O8-C7-N10: 111.2